**Calculated conformers (isolated molecules, atoms numbered as in the SMILES, hydrogens last, machine-learned potential, ±0.4 kJ/mol)**

**CC(C)[C@@H]1CC[C@@H](C(=O)Nc2ccnnc2/C=N\c2ccn[nH]2)C1**

conformer,shape,relative energy (kJ/mol)
1,C1-C2-C4-C5 179°; C6-C7-C8-O9 83°; C7-C8-N10-C11 171°; C8-N10-C11-C12 9°; N15-C16-C17-N18 -126°,0.00
2,C1-C2-C4-C5 -61°; C6-C7-C8-O9 55°; C7-C8-N10-C11 -172°; C8-N10-C11-C12 -15°; N15-C16-C17-N18 130°,1.83
3,C1-C2-C4-C5 59°; C6-C7-C8-O9 120°; C7-C8-N10-C11 -166°; C8-N10-C11-C12 -21°; N15-C16-C17-N18 132°,8.16
4,C1-C2-C4-C5 -60°; C6-C7-C8-O9 87°; C7-C8-N10-C11 176°; C8-N10-C11-C12 9°; N15-C16-C17-N18 42°; hydrogen bond N23-H···N15 1.92 Å,9.95

**CC(C)[C@@H]1CC[C@H](C(=O)Nc2ccnnc2/C=N/c2ccn[nH]2)C1**

conformer,shape,relative energy (kJ/mol)
1,C1-C2-C4-C5 -61°; C6-C7-C8-O9 119°; C7-C8-N10-C11 -180°; C8-N10-C11-C12 0°; N15-C16-C17-N18 -179°; hydrogen bond N10-H···N18 1.86 Å,0.00
2,C1-C2-C4-C5 177°; C6-C7-C8-O9 -7°; C7-C8-N10-C11 176°; C8-N10-C11-C12 5°; N15-C16-C17-N18 180°; hydrogen bond N10-H···N18 1.89 Å,0.76
3,C1-C2-C4-C5 -65°; C6-C7-C8-O9 91°; C7-C8-N10-C11 171°; C8-N10-C11-C12 -3°; N15-C16-C17-N18 177°; hydrogen bond N10-H···N18 1.91 Å,2.95
4,C1-C2-C4-C5 -178°; C6-C7-C8-O9 -91°; C7-C8-N10-C11 -175°; C8-N10-C11-C12 -6°; N15-C16-C17-N18 -178°; hydrogen bond N10-H···N18 1.90 Å,6.14
5,C1-C2-C4-C5 -73°; C6-C7-C8-O9 -12°; C7-C8-N10-C11 176°; C8-N10-C11-C12 3°; N15-C16-C17-N18 -179°; hydrogen bond N10-H···N18 1.89 Å,6.23

**C[Si](C)(C)/C=C/C(=O)OCCCl**

conformer,shape,relative energy (kJ/mol)
1,C1-Si2-C5-C6 -123°; C5-C6-C7-O8 -2°; C6-C7-O9-C10 179°; C7-O9-C10-C11 80°; O9-C10-C11-Cl12 175°,0.00
2,C1-Si2-C5-C6 -118°; C5-C6-C7-O8 1°; C6-C7-O9-C10 180°; C7-O9-C10-C11 -78°; O9-C10-C11-Cl12 -63°,0.26
3,C1-Si2-C5-C6 0°; C5-C6-C7-O8 176°; C6-C7-O9-C10 178°; C7-O9-C10-C11 -79°; O9-C10-C11-Cl12 -63°,2.19
4,C1-Si2-C5-C6 125°; C5-C6-C7-O8 2°; C6-C7-O9-C10 179°; C7-O9-C10-C11 -172°; O9-C10-C11-Cl12 68°,2.23
5,C1-Si2-C5-C6 1°; C5-C6-C7-O8 -179°; C6-C7-O9-C10 -178°; C7-O9-C10-C11 -81°; O9-C10-C11-Cl12 -175°,2.41

**C[Si](C)(C)/C=C\C(=O)OCCCl**

conformer,shape,relative energy (kJ/mol)
1,C1-Si2-C5-C6 180°; C5-C6-C7-O8 0°; C6-C7-O9-C10 179°; C7-O9-C10-C11 81°; O9-C10-C11-Cl12 175°,0.00
2,C1-Si2-C5-C6 63°; C5-C6-C7-O8 1°; C6-C7-O9-C10 -180°; C7-O9-C10-C11 78°; O9-C10-C11-Cl12 62°,0.59
3,C1-Si2-C5-C6 180°; C5-C6-C7-O8 0°; C6-C7-O9-C10 -180°; C7-O9-C10-C11 -180°; O9-C10-C11-Cl12 -180°,1.82
4,C1-Si2-C5-C6 -62°; C5-C6-C7-O8 -2°; C6-C7-O9-C10 179°; C7-O9-C10-C11 -179°; O9-C10-C11-Cl12 68°,2.02